**Bonds broken and formed, calculated (gas phase, 298.15 K, bond dissociation enthalpies in kJ/mol, machine-learned potential, ±2 kJ/mol)**

CC(CC(C)(C)C)OC(=O)Cc1ccccc1 + hydrogen sulfide (S) -> CC(C)(C)CS + CCOC(=O)Cc1ccccc1
Broken: C-C in CC(CC(C)(C)C)OC(=O)Cc1ccccc1 371.1, S-H in hydrogen sulfide (S) 380.5
Formed: C-S in CC(C)(C)CS 316.1, C-H in CCOC(=O)Cc1ccccc1 410.0
ΔH = 751.6 - 726.1 = 25.5 kJ/mol

COC(CC(=O)O)=NCC(F)(F)F + hydrogen chloride (Cl) -> COC(=NCC(F)(F)F)C(Cl)C(=O)O + hydrogen ([H][H])
Broken: C-H in COC(CC(=O)O)=NCC(F)(F)F 380.7, Cl-H in hydrogen chloride (Cl) 431.1
Formed: C-Cl in COC(=NCC(F)(F)F)C(Cl)C(=O)O 280.0, H-H in hydrogen ([H][H]) 435.4
ΔH = 811.8 - 715.4 = 96.4 kJ/mol

FCCOC=CC(F)F + hydrogen sulfide (S) -> FC(F)C=CS + OCCF
Broken: C-O in FCCOC=CC(F)F 425.3, S-H in hydrogen sulfide (S) 380.5
Formed: C-S in FC(F)C=CS 365.4, O-H in OCCF 448.7
ΔH = 805.8 - 814.1 = -8.3 kJ/mol